Conformers (calculated, gas phase, atoms numbered as in the SMILES, hydrogens last, from a machine-learned potential, ±0.4 kJ/mol):

**NC[C@@H](CS)C(N)=O**

conformer: shape | energy above the lowest (kJ/mol)
1: H9-N1-C2-C3 170°; N1-C2-C3-C4 162°; C2-C3-C4-S5 -164°; C3-C4-S5-H16 -68°; C2-C3-C6-N7 57°; hydrogen bond N7-H···N1 2.07 Å | 0.00
2: H9-N1-C2-C3 -167°; N1-C2-C3-C4 -51°; C2-C3-C4-S5 -53°; C3-C4-S5-H16 -58°; C2-C3-C6-N7 -42°; hydrogen bond N7-H···N1 2.07 Å | 1.60
3: H9-N1-C2-C3 59°; N1-C2-C3-C4 -79°; C2-C3-C4-S5 69°; C3-C4-S5-H16 67°; C2-C3-C6-N7 -3°; hydrogen bond N7-H···N1 1.98 Å | 3.26
4: H9-N1-C2-C3 173°; N1-C2-C3-C4 163°; C2-C3-C4-S5 -73°; C3-C4-S5-H16 79°; C2-C3-C6-N7 47°; hydrogen bond N7-H···N1 2.04 Å | 3.64
5: H9-N1-C2-C3 -70°; N1-C2-C3-C4 162°; C2-C3-C4-S5 -70°; C3-C4-S5-H16 -173°; C2-C3-C6-N7 50°; hydrogen bond N7-H···N1 2.05 Å | 5.35

**NC(=O)[C@@H]1C[C@@H](CO)CC[C@@H]1C(=O)O**

1: H15-N1-C2-O3 13°; N1-C2-C4-C5 -105°; C5-C6-C7-O8 -178°; C6-C7-O8-H23 62°; C10-C11-C12-O13 -137°; C2 on C4 axial; C7 on C6 equatorial; C12 on C11 equatorial | 0.00
2: H15-N1-C2-O3 164°; N1-C2-C4-C5 -68°; C5-C6-C7-O8 -63°; C6-C7-O8-H23 74°; C10-C11-C12-O13 -158°; C2 on C4 axial; C7 on C6 equatorial; C12 on C11 equatorial | 4.18
3: H15-N1-C2-O3 5°; N1-C2-C4-C5 -152°; C5-C6-C7-O8 61°; C6-C7-O8-H23 74°; C10-C11-C12-O13 3°; C2 on C4 axial; C7 on C6 equatorial; C12 on C11 equatorial | 4.24
4: H15-N1-C2-O3 -163°; N1-C2-C4-C5 -17°; C5-C6-C7-O8 -61°; C6-C7-O8-H23 179°; C10-C11-C12-O13 -120°; C2 on C4 equatorial; C7 on C6 axial; C12 on C11 axial | 4.91
5: H15-N1-C2-O3 -10°; N1-C2-C4-C5 42°; C5-C6-C7-O8 -177°; C6-C7-O8-H23 179°; C10-C11-C12-O13 -109°; C2 on C4 equatorial; C7 on C6 axial; C12 on C11 axial; hydrogen bond N1-H···O13 2.11 Å | 7.28